# Electron affinities of radicals, calculated (gas phase, 298.15 K, from a machine-learned potential, ±2 kJ/mol)

| radical | anion | electron affinity (kJ/mol) |
| --- | --- | --- |
| [CH2]C(=O)OCNC(=O)NCC=O | [CH2-]C(=O)OCNC(=O)NCC=O | 233 |
| CC(=O)OC[N]C(=O)NCC=O | CC(=O)OC[N-]C(=O)NCC=O | 300 |
| CC(=O)OCNC(=O)[N]CC=O | CC(=O)OCNC(=O)[N-]CC=O | 306 |
| CC(=O)OCNC(=O)N[CH]C=O | CC(=O)OCNC(=O)N[CH-]C=O | 177 |
| CP(C)[C](Oc1occ(Cl)c1S(=O)(=O)NC(C)(C)C)C(N)=O | CP(C)[C-](Oc1occ(Cl)c1S(=O)(=O)NC(C)(C)C)C(N)=O | 278 |
| CP(C)C(Oc1occ(Cl)c1S(=O)(=O)[N]C(C)(C)C)C(N)=O | CP(C)C(Oc1occ(Cl)c1S(=O)(=O)[N-]C(C)(C)C)C(N)=O | 353 |
| CP(C)C(Oc1occ(Cl)c1S(=O)(=O)NC(C)(C)C)C([NH])=O | CP(C)C(Oc1occ(Cl)c1S(=O)(=O)NC(C)(C)C)C([NH-])=O | 394 |
| [NH]C(=O)c1cnc(Br)cn1 | [NH-]C(=O)c1cnc(Br)cn1 | 333 |
| CSCOC(=O)n1cnnc1[N]N | CSCOC(=O)n1cnnc1[N-]N | 195 |
| CSCOC(=O)n1cnnc1N[NH] | CSCOC(=O)n1cnnc1N[NH-] | 106 |
| CC(C)[CH]C(=O)c1cccc(-c2ccccc2)c1 | CC(C)[CH-]C(=O)c1cccc(-c2ccccc2)c1 | 203 |
| [CH2]C(=O)N1CCOC(OC)C1 | [CH2-]C(=O)N1CCOC(OC)C1 | 170 |
| [CH2]C(=O)c1cscc1C(C)(C)C | [CH2-]C(=O)c1cscc1C(C)(C)C | 218 |
| [CH2]C(=O)OC(Cl)C=C | C=CC(Cl)OC([CH2-])=O | 224 |
| [CH2]S(=O)c1cccc(C)c1 | [CH2-]S(=O)c1cccc(C)c1 | 190 |
| [CH2]S(=O)(=O)CCCCCO | [CH2-]S(=O)(=O)CCCCCO | 237 |
| CS(=O)(=O)[CH]CCCCO | CS(=O)(=O)[CH-]CCCCO | 218 |
| CS(=O)(=O)CCCCC[O] | CS(=O)(=O)CCCCC[O-] | 252 |
| [CH2]C(=O)Nc1ccc(N(C)C)nn1 | [CH2-]C(=O)Nc1ccc(N(C)C)nn1 | 201 |
| CC(=O)[N]c1ccc(N(C)C)nn1 | CC(=O)[N-]c1ccc(N(C)C)nn1 | 270 |
| [NH]C(=O)COc1cccc(O)c1 | [NH-]C(=O)COc1cccc(O)c1 | 314 |
| NC(=O)[CH]Oc1cccc(O)c1 | NC(=O)[CH-]Oc1cccc(O)c1 | 161 |
| NC(=O)COc1cccc([O])c1 | NC(=O)COc1cccc([O-])c1 | 251 |